Calculated electron affinities of radicals (gas phase, 298.15 K, machine-learned potential, ±2 kJ/mol)

radical: anion; electron affinity (kJ/mol)
[CH2]C(=O)ON1CCC(C(N)=O)C1: [CH2-]C(=O)ON1CCC(C(N)=O)C1; 223.3
CC(=O)ON1CC[C](C(N)=O)C1: CC(=O)ON1CC[C-](C(N)=O)C1; 170.0
CC(=O)ON1CCC(C([NH])=O)C1: CC(=O)ON1CCC(C([NH-])=O)C1; 307.6
[CH2]C(=O)ON1CCC(C)C1: [CH2-]C(=O)ON1CCC(C)C1; 176.0
[CH2]C(=O)ON1CCC(C2CC2)C1: [CH2-]C(=O)ON1CCC(C2CC2)C1; 170.9
[CH2]C(=O)ON1CCC(CO)C1: [CH2-]C(=O)ON1CCC(CO)C1; 196.0
CC(=O)ON1CCC(C[O])C1: CC(=O)ON1CCC(C[O-])C1; 227.0
[CH2]C(=O)ON1CCC(Cl)C1: [CH2-]C(=O)ON1CCC(Cl)C1; 202.4
[CH2]C(=O)ON1CCC(N(C)C)C1: [CH2-]C(=O)ON1CCC(N(C)C)C1; 175.3
[CH2]C(=O)ON1CCC(O)C1: [CH2-]C(=O)ON1CCC(O)C1; 198.1
CC(=O)ON1CCC([O])C1: CC(=O)ON1CCC([O-])C1; 224.0
[CH2]C(=O)ON1CCC(S)C1: [CH2-]C(=O)ON1CCC(S)C1; 196.4
CC(=O)ON1CCC([S])C1: CC(=O)ON1CCC([S-])C1; 238.1